Bond strengths (calculated, gas phase, 298.15 K, some bonds left out, ±0.5 kcal/mol):

O=CCCCS

{"bond": "C-H", "radicals_formed": "O=CC[CH]CS + [H]", "bond_dissociation_enthalpy_kcal_per_mol": 98.4}
{"bond": "C-H", "radicals_formed": "O=CCC[CH]S + [H]", "bond_dissociation_enthalpy_kcal_per_mol": 94.3}
{"bond": "C-H", "radicals_formed": "O=C[CH]CCS + [H]", "bond_dissociation_enthalpy_kcal_per_mol": 91.5}
{"bond": "C-H", "radicals_formed": "O=[C]CCCS + [H]", "bond_dissociation_enthalpy_kcal_per_mol": 89.6}
{"bond": "S-H", "radicals_formed": "O=CCCC[S] + [H]", "bond_dissociation_enthalpy_kcal_per_mol": 86.8}
{"bond": "C-C", "radicals_formed": "[CH]=O + [CH2]CCS", "bond_dissociation_enthalpy_kcal_per_mol": 84.2}
{"bond": "C-C", "radicals_formed": "[CH2]CC=O + [CH2]S", "bond_dissociation_enthalpy_kcal_per_mol": 83.7}
{"bond": "C-C", "radicals_formed": "[CH2]C=O + [CH2]CS", "bond_dissociation_enthalpy_kcal_per_mol": 82.5}
{"bond": "C-S", "radicals_formed": "[CH2]CCC=O + [SH]", "bond_dissociation_enthalpy_kcal_per_mol": 75.3}

O=CCCC[SiH3]

{"bond": "C-H", "radicals_formed": "O=CCC[CH][SiH3] + [H]", "bond_dissociation_enthalpy_kcal_per_mol": 97.8}
{"bond": "C-H", "radicals_formed": "O=CC[CH]C[SiH3] + [H]", "bond_dissociation_enthalpy_kcal_per_mol": 97.0}
{"bond": "Si-H", "radicals_formed": "O=CCCC[SiH2] + [H]", "bond_dissociation_enthalpy_kcal_per_mol": 92.6}
{"bond": "C-H", "radicals_formed": "O=C[CH]CC[SiH3] + [H]", "bond_dissociation_enthalpy_kcal_per_mol": 90.8}
{"bond": "C-H", "radicals_formed": "O=[C]CCC[SiH3] + [H]", "bond_dissociation_enthalpy_kcal_per_mol": 89.3}
{"bond": "C-C", "radicals_formed": "[CH2]CC=O + [CH2][SiH3]", "bond_dissociation_enthalpy_kcal_per_mol": 86.2}
{"bond": "C-Si", "radicals_formed": "[CH2]CCC=O + [SiH3]", "bond_dissociation_enthalpy_kcal_per_mol": 85.5}
{"bond": "C-C", "radicals_formed": "[CH]=O + [CH2]CC[SiH3]", "bond_dissociation_enthalpy_kcal_per_mol": 83.9}
{"bond": "C-C", "radicals_formed": "[CH2]C=O + [CH2]C[SiH3]", "bond_dissociation_enthalpy_kcal_per_mol": 80.3}

O=CCCCc1ccc(Cl)cc1

{"bond": "C-H", "radicals_formed": "O=CCCCc1c[c]c(Cl)cc1 + [H]", "bond_dissociation_enthalpy_kcal_per_mol": 114.2}
{"bond": "C-H", "radicals_formed": "O=CCCCc1[c]cc(Cl)cc1 + [H]", "bond_dissociation_enthalpy_kcal_per_mol": 112.6}
{"bond": "C-C", "radicals_formed": "[CH2]CCC=O + Clc1cc[c]cc1", "bond_dissociation_enthalpy_kcal_per_mol": 104.1}
{"bond": "C-H", "radicals_formed": "O=CC[CH]Cc1ccc(Cl)cc1 + [H]", "bond_dissociation_enthalpy_kcal_per_mol": 99.1}
{"bond": "C-Cl", "radicals_formed": "O=CCCCc1cc[c]cc1 + [Cl]", "bond_dissociation_enthalpy_kcal_per_mol": 97.2}
{"bond": "C-H", "radicals_formed": "O=C[CH]CCc1ccc(Cl)cc1 + [H]", "bond_dissociation_enthalpy_kcal_per_mol": 91.2}
{"bond": "C-H", "radicals_formed": "O=[C]CCCc1ccc(Cl)cc1 + [H]", "bond_dissociation_enthalpy_kcal_per_mol": 89.4}
{"bond": "C-H", "radicals_formed": "O=CCC[CH]c1ccc(Cl)cc1 + [H]", "bond_dissociation_enthalpy_kcal_per_mol": 88.2}
{"bond": "C-C", "radicals_formed": "[CH]=O + [CH2]CCc1ccc(Cl)cc1", "bond_dissociation_enthalpy_kcal_per_mol": 84.3}
{"bond": "C-C", "radicals_formed": "[CH2]C=O + [CH2]Cc1ccc(Cl)cc1", "bond_dissociation_enthalpy_kcal_per_mol": 83.7}
{"bond": "C-C", "radicals_formed": "[CH2]CC=O + [CH2]c1ccc(Cl)cc1", "bond_dissociation_enthalpy_kcal_per_mol": 77.5}

C#CC(CCBr)CC1CC1

{"bond": "C-H", "radicals_formed": "[C]#CC(CCBr)CC1CC1 + [H]", "bond_dissociation_enthalpy_kcal_per_mol": 133.0}
{"bond": "C-C", "radicals_formed": "[C]#C + BrCC[CH]CC1CC1", "bond_dissociation_enthalpy_kcal_per_mol": 125.1}
{"bond": "C-H", "radicals_formed": "C#CC(CCBr)CC1[CH]C1 + [H]", "bond_dissociation_enthalpy_kcal_per_mol": 108.9}
{"bond": "C-H", "radicals_formed": "C#CC(CCBr)C[C]1CC1 + [H]", "bond_dissociation_enthalpy_kcal_per_mol": 107.0}
{"bond": "C-C", "radicals_formed": "C#CC([CH2])CCBr + [CH]1CC1", "bond_dissociation_enthalpy_kcal_per_mol": 100.0}
{"bond": "C-H", "radicals_formed": "C#CC(C[CH]Br)CC1CC1 + [H]", "bond_dissociation_enthalpy_kcal_per_mol": 99.2}
{"bond": "C-H", "radicals_formed": "C#CC([CH]C1CC1)CCBr + [H]", "bond_dissociation_enthalpy_kcal_per_mol": 98.9}
{"bond": "C-H", "radicals_formed": "C#CC([CH]CBr)CC1CC1 + [H]", "bond_dissociation_enthalpy_kcal_per_mol": 97.8}
{"bond": "C-C", "radicals_formed": "C#CC([CH2])CC1CC1 + [CH2]Br", "bond_dissociation_enthalpy_kcal_per_mol": 91.6}
{"bond": "C-H", "radicals_formed": "C#C[C](CCBr)CC1CC1 + [H]", "bond_dissociation_enthalpy_kcal_per_mol": 87.9}
{"bond": "C-C", "radicals_formed": "C#C[CH]CC1CC1 + [CH2]CBr", "bond_dissociation_enthalpy_kcal_per_mol": 76.9}
{"bond": "C-C", "radicals_formed": "C#C[CH]CCBr + [CH2]C1CC1", "bond_dissociation_enthalpy_kcal_per_mol": 76.6}